**Proton affinities (calculated, gas phase, 298.15 K, ±0.02 eV)**

NCCN=CCC(F)(F)F

ion formed: atom | proton affinity (eV)
[NH3+]CCN=CCC(F)(F)F: N | 9.632
NCC[NH+]=CCC(F)(F)F: N | 9.623

Cc1ccc(CC=O)cc1

Cc1ccc(CC=[OH+])cc1: O | 8.539

O=CC1CCN(S)C1

O=CC1CC[NH+](S)C1: N | 9.451
O=CC1CCN([SH2+])C1: S | 8.563

O=C1OCC(c2ccc(F)cc2)C1[N+](=O)[O-]

O=[N+]([O-])C1C(=[OH+])OCC1c1ccc(F)cc1: O | 8.371
O=C1[OH+]CC(c2ccc(F)cc2)C1[N+](=O)[O-]: O | 7.441

COC(=O)c1cccc(NCN)c1

COC(=O)c1cccc([NH2+]CN)c1: N | 9.588
COC(=O)c1cccc(NC[NH3+])c1: N | 9.544
COC(=[OH+])c1cccc(NCN)c1: O | 9.091

CC(=O)OCC(=O)c1ccc([N+](=O)[O-])cc1

CC(=O)OCC(=[OH+])c1ccc([N+](=O)[O-])cc1: O | 8.717
CC(=[OH+])OCC(=O)c1ccc([N+](=O)[O-])cc1: O | 8.705